Vibrations, computed (isolated molecules, harmonic)

FCc1ncccn1, C5H5FN2:

Frequencies (harmonic, cm-1): 26, 127, 299, 350, 404, 518, 635, 640, 812, 820, 883, 1001, 1005, 1011, 1014, 1059, 1095, 1130, 1203, 1260, 1308, 1325, 1414, 1473, 1481, 1506, 1614, 1620, 3089, 3156, 3181, 3184, 3222
Zero-point energy: 61.3 kcal/mol
Entropy at 298.15 K (vibrations below 60 cm^-1 counted as 60): 341.5 J/(mol K)
Rotational constants (GHz): 4.962, 1.553, 1.290

Fc1ccc(-c2ccnc(C3CC3)n2)cc1, C13H11FN2:

Frequencies (harmonic, cm-1): 35, 48, 76, 95, 145, 179, 214, 260, 304, 334, 354, 417, 422, 461, 496, 529, 572, 608, 643, 682, 714, 742, 791, 808, 821, 830, 840, 843, 854, 872, 924, 949, 964, 989, 1004, 1006, 1033, 1055, 1073, 1090, 1096, 1114, 1136, 1139, 1178, 1213, 1217, 1224, 1269, 1289, 1319, 1323, 1331, 1363, 1436, 1461, 1470, 1482, 1508, 1553, 1604, 1621, 1644, 1657, 3151, 3154, 3173, 3196, 3210, 3210, 3218, 3222, 3223, 3243, 3256
Zero-point energy: 132.9 kcal/mol
Entropy at 298.15 K (vibrations below 60 cm^-1 counted as 60): 471.7 J/(mol K)
Rotational constants (GHz): 1.568, 0.237, 0.210

Fc1ccc(-c2nccc(-c3cccs3)n2)cc1, C14H9FN2S:

Frequencies (harmonic, cm-1): 31, 36, 62, 74, 102, 158, 172, 248, 261, 327, 332, 352, 421, 423, 440, 482, 508, 526, 576, 592, 633, 646, 680, 696, 723, 740, 765, 794, 807, 836, 840, 849, 854, 872, 876, 922, 981, 996, 1005, 1006, 1018, 1033, 1075, 1101, 1109, 1118, 1130, 1172, 1222, 1263, 1264, 1301, 1316, 1326, 1353, 1378, 1420, 1443, 1462, 1484, 1554, 1575, 1598, 1615, 1645, 1656, 3175, 3210, 3211, 3213, 3221, 3223, 3224, 3228, 3252
Zero-point energy: 123.3 kcal/mol
Entropy at 298.15 K (vibrations below 60 cm^-1 counted as 60): 500.7 J/(mol K)
Rotational constants (GHz): 0.851, 0.191, 0.156

Fc1ccnc(-c2ccccc2)n1, C10H7FN2:

Frequencies (harmonic, cm-1): 37, 91, 142, 207, 238, 314, 382, 410, 428, 498, 503, 570, 626, 653, 685, 707, 747, 768, 824, 843, 868, 927, 958, 1003, 1005, 1006, 1013, 1019, 1049, 1091, 1103, 1131, 1173, 1196, 1242, 1296, 1322, 1346, 1356, 1430, 1472, 1499, 1536, 1606, 1634, 1643, 1653, 3184, 3186, 3195, 3206, 3219, 3222, 3242
Zero-point energy: 93.9 kcal/mol
Entropy at 298.15 K (vibrations below 60 cm^-1 counted as 60): 405.3 J/(mol K)
Rotational constants (GHz): 2.117, 0.481, 0.392